**Computed torsional energies of COCC[SiH3] (isolated molecules, the rest relaxed at each angle, atoms numbered as in the SMILES, hydrogens last, from a machine-learned potential, ±0.004 eV)**

O2-C3-C4-Si5 angle (degrees): relative energy (eV)
0: 0.088
60: 0.004
120: 0.138
180: 0.006
240: 0.138
300: 0.004